Calculated positions (Å), a relaxed molecule. Atoms in the order of the SMILES, hydrogens last

25
C10H12N2O
N 3.511 -1.482 -3.116
C 2.683 -0.905 -2.162
C 3.056 0.268 -1.504
C 2.195 0.864 -0.597
C 0.939 0.322 -0.312
C 0.080 0.992 0.654
C -1.148 0.618 1.059
C -1.873 1.417 2.036
N -3.036 1.199 2.520
C -3.772 0.035 2.086
O -4.944 -0.085 2.855
C 0.573 -0.854 -0.982
C 1.423 -1.455 -1.889
H 3.359 -2.463 -3.277
H 4.488 -1.261 -3.023
H 4.022 0.711 -1.707
H 2.502 1.772 -0.093
H 0.492 1.899 1.088
H -1.617 -0.274 0.666
H -1.360 2.311 2.389
H -4.028 0.136 1.026
H -3.196 -0.883 2.225
H -5.076 0.780 3.253
H -0.391 -1.306 -0.794
H 1.116 -2.358 -2.401

Bonds of each atom but hydrogen, with their lengths:
N1: C2 1.389, H14 1.006, H15 1.006
C2: N1 1.389, C3 1.396, C13 1.402
C3: C2 1.396, C4 1.385, H16 1.082
C4: C3 1.385, C5 1.397, H17 1.083
C5: C4 1.397, C6 1.456, C12 1.402
C6: C5 1.456, C7 1.346, H18 1.087
C7: C6 1.346, C8 1.456, H19 1.082
C8: C7 1.456, N9 1.278, H20 1.090
N9: C8 1.278, C10 1.444
C10: N9 1.444, O11 1.407, H21 1.095, H22 1.093
O11: C10 1.407, H23 0.961
C12: C5 1.402, C13 1.381, H24 1.081
C13: C2 1.402, C12 1.381, H25 1.082

Double bonds: C6=C7, C8=N9
Aromatic bonds: C2:C3, C2:C13, C3:C4, C4:C5, C5:C12, C12:C13

C6=C7 E: C5 and C8 on opposite sides
C8=N9 Z: C7 and C10 on the same side

SMILES: Nc1ccc(/C=C/C=N\CO)cc1